**Enthalpies of isomers (computed, gas phase, 298.15 K, ±1.1 kJ/mol)**

C12H20O

| isomer | enthalpy above the lowest of these (kJ/mol) |
| --- | --- |
| CC(=O)C[C@H]1CC[C@@H](C2CC2)CC1 | 6.2 |
| CC(=O)C[C@H]1CC[C@H](C2CC2)CC1 | 0.0 |

C7H11NO2

| isomer | enthalpy above the lowest of these (kJ/mol) |
| --- | --- |
| CC(=O)[C@@H](C=O)/C=C\CN | 3.3 |
| CC(=O)[C@@H](C=O)/C=C/CN | 0.0 |

C15H25FN6

| isomer | enthalpy above the lowest of these (kJ/mol) |
| --- | --- |
| C[C@@H](CF)c1nnn(/C=N\[C@@]23CCCC[C@@H]2CNCCC3)n1 | 26.4 |
| C[C@@H](CF)c1nnn(/C=N/[C@]23CCCC[C@H]2CNCCC3)n1 | 18.4 |
| C[C@@H](CF)c1nnn(/C=N/[C@]23CCCC[C@@H]2CNCCC3)n1 | 8.1 |
| C[C@@H](CF)c1nnn(/C=N/[C@@]23CCCC[C@H]2CNCCC3)n1 | 0.0 |

C13H13N3O3

| isomer | enthalpy above the lowest of these (kJ/mol) |
| --- | --- |
| NC(=O)[C@@H]1NCO[C@@H]1Oc1ccc2ccccc2n1 | 18.6 |
| NC(=O)[C@@H]1NCO[C@H]1Oc1ccc2ccccc2n1 | 0.0 |